Bond dissociation enthalpy by substituent, computed (gas phase, 298.15 K, ±2 kJ/mol):

{"substituent": "acetyl", "molecule": "CC(=O)C(N)CCN", "product": "CC(=O)[C](N)CCN + [H]", "bond_dissociation_enthalpy_kj_per_mol": 315}
{"substituent": "4-cyanophenyl", "molecule": "N#Cc1ccc(C(N)CCN)cc1", "product": "N#Cc1ccc([C](N)CCN)cc1 + [H]", "bond_dissociation_enthalpy_kj_per_mol": 323}
{"substituent": "carbamoyl", "molecule": "NCCC(N)C(N)=O", "product": "NCC[C](N)C(N)=O + [H]", "bond_dissociation_enthalpy_kj_per_mol": 346}
{"substituent": "hydroxymethyl", "molecule": "NCCC(N)CO", "product": "NCC[C](N)CO + [H]", "bond_dissociation_enthalpy_kj_per_mol": 376}
{"substituent": "chloromethyl", "molecule": "NCCC(N)CCl", "product": "NCC[C](N)CCl + [H]", "bond_dissociation_enthalpy_kj_per_mol": 377}
{"substituent": "methoxymethyl", "molecule": "COCC(N)CCN", "product": "COC[C](N)CCN + [H]", "bond_dissociation_enthalpy_kj_per_mol": 378}
{"substituent": "2-oxopropyl", "molecule": "CC(=O)CC(N)CCN", "product": "CC(=O)C[C](N)CCN + [H]", "bond_dissociation_enthalpy_kj_per_mol": 378}
{"substituent": "cyanomethyl", "molecule": "N#CCC(N)CCN", "product": "N#CC[C](N)CCN + [H]", "bond_dissociation_enthalpy_kj_per_mol": 378}
{"substituent": "fluoromethyl", "molecule": "NCCC(N)CF", "product": "NCC[C](N)CF + [H]", "bond_dissociation_enthalpy_kj_per_mol": 379}
{"substituent": "H", "molecule": "NCCCN", "product": "N[CH]CCN + [H]", "bond_dissociation_enthalpy_kj_per_mol": 386}
{"substituent": "methoxy", "molecule": "COC(N)CCN", "product": "CO[C](N)CCN + [H]", "bond_dissociation_enthalpy_kj_per_mol": 394}
{"substituent": "phenoxy", "molecule": "NCCC(N)Oc1ccccc1", "product": "NCC[C](N)Oc1ccccc1 + [H]", "bond_dissociation_enthalpy_kj_per_mol": 394}
{"substituent": "acetoxy", "molecule": "CC(=O)OC(N)CCN", "product": "CC(=O)O[C](N)CCN + [H]", "bond_dissociation_enthalpy_kj_per_mol": 403}

{"substituent": "nitro", "molecule": "NC(CCc1ccccc1)C[N+](=O)[O-]", "product": "N[CH]C[N+](=O)[O-] + [CH2]Cc1ccccc1", "bond_dissociation_enthalpy_kj_per_mol": 337}
{"substituent": "methylthio", "molecule": "CSCC(N)CCc1ccccc1", "product": "CSC[CH]N + [CH2]Cc1ccccc1", "bond_dissociation_enthalpy_kj_per_mol": 341}
{"substituent": "tert-butyl", "molecule": "CC(C)(C)CC(N)CCc1ccccc1", "product": "CC(C)(C)C[CH]N + [CH2]Cc1ccccc1", "bond_dissociation_enthalpy_kj_per_mol": 341}
{"substituent": "dimethylamino", "molecule": "CN(C)CC(N)CCc1ccccc1", "product": "CN(C)C[CH]N + [CH2]Cc1ccccc1", "bond_dissociation_enthalpy_kj_per_mol": 343}
{"substituent": "fluoro", "molecule": "NC(CF)CCc1ccccc1", "product": "N[CH]CF + [CH2]Cc1ccccc1", "bond_dissociation_enthalpy_kj_per_mol": 345}
{"substituent": "mercapto", "molecule": "NC(CS)CCc1ccccc1", "product": "N[CH]CS + [CH2]Cc1ccccc1", "bond_dissociation_enthalpy_kj_per_mol": 345}
{"substituent": "trifluoromethyl", "molecule": "NC(CCc1ccccc1)CC(F)(F)F", "product": "N[CH]CC(F)(F)F + [CH2]Cc1ccccc1", "bond_dissociation_enthalpy_kj_per_mol": 346}
{"substituent": "isopropyl", "molecule": "CC(C)CC(N)CCc1ccccc1", "product": "CC(C)C[CH]N + [CH2]Cc1ccccc1", "bond_dissociation_enthalpy_kj_per_mol": 346}
{"substituent": "acetyl", "molecule": "CC(=O)CC(N)CCc1ccccc1", "product": "CC(=O)C[CH]N + [CH2]Cc1ccccc1", "bond_dissociation_enthalpy_kj_per_mol": 347}
{"substituent": "formyl", "molecule": "NC(CC=O)CCc1ccccc1", "product": "N[CH]CC=O + [CH2]Cc1ccccc1", "bond_dissociation_enthalpy_kj_per_mol": 347}
{"substituent": "methoxycarbonyl", "molecule": "COC(=O)CC(N)CCc1ccccc1", "product": "COC(=O)C[CH]N + [CH2]Cc1ccccc1", "bond_dissociation_enthalpy_kj_per_mol": 348}
{"substituent": "cyclopropyl", "molecule": "NC(CCc1ccccc1)CC1CC1", "product": "N[CH]CC1CC1 + [CH2]Cc1ccccc1", "bond_dissociation_enthalpy_kj_per_mol": 349}
{"substituent": "vinyl", "molecule": "C=CCC(N)CCc1ccccc1", "product": "C=CC[CH]N + [CH2]Cc1ccccc1", "bond_dissociation_enthalpy_kj_per_mol": 349}
{"substituent": "ethyl", "molecule": "CCCC(N)CCc1ccccc1", "product": "CCC[CH]N + [CH2]Cc1ccccc1", "bond_dissociation_enthalpy_kj_per_mol": 349}
{"substituent": "carboxy", "molecule": "NC(CCc1ccccc1)CC(=O)O", "product": "N[CH]CC(=O)O + [CH2]Cc1ccccc1", "bond_dissociation_enthalpy_kj_per_mol": 350}
{"substituent": "aminomethyl", "molecule": "NCCC(N)CCc1ccccc1", "product": "N[CH]CCN + [CH2]Cc1ccccc1", "bond_dissociation_enthalpy_kj_per_mol": 351}
{"substituent": "hydroxy", "molecule": "NC(CO)CCc1ccccc1", "product": "N[CH]CO + [CH2]Cc1ccccc1", "bond_dissociation_enthalpy_kj_per_mol": 353}
{"substituent": "ethynyl", "molecule": "C#CCC(N)CCc1ccccc1", "product": "C#CC[CH]N + [CH2]Cc1ccccc1", "bond_dissociation_enthalpy_kj_per_mol": 354}
{"substituent": "hydroxymethyl", "molecule": "NC(CCO)CCc1ccccc1", "product": "N[CH]CCO + [CH2]Cc1ccccc1", "bond_dissociation_enthalpy_kj_per_mol": 355}
{"substituent": "benzyl", "molecule": "NC(CCc1ccccc1)CCc1ccccc1", "product": "N[CH]CCc1ccccc1 + [CH2]Cc1ccccc1", "bond_dissociation_enthalpy_kj_per_mol": 355}